Relaxed molecules: computed positions (Å); atoms in the order of the SMILES, hydrogens last

22
C7H12O2S
C 2.287 -0.954 2.365
C 2.563 0.176 1.715
O 1.868 0.744 0.689
C 0.612 0.177 0.377
C -0.088 1.175 -0.496
C -1.366 1.030 -0.861
S -2.342 -0.362 -0.460
C -3.975 0.380 -0.645
O 0.721 -1.096 -0.193
C 1.411 -1.122 -1.434
H 2.934 -1.241 3.177
H 1.463 -1.598 2.104
H 3.421 0.785 1.960
H 0.049 0.009 1.300
H 0.475 2.038 -0.821
H -1.849 1.778 -1.478
H -4.698 -0.420 -0.516
H -4.145 1.143 0.110
H -4.090 0.804 -1.640
H 1.425 -2.160 -1.749
H 2.432 -0.761 -1.321
H 0.892 -0.521 -2.184

SMILES: C=CO[C@@H](/C=C\SC)OC


26
C8H13F3O2
C 0.516 -2.396 0.120
C 1.036 -1.203 0.913
C 0.852 -1.464 2.411
C 2.527 -1.005 0.620
C 0.322 0.077 0.569
C -0.640 0.223 -0.338
C -1.300 1.529 -0.631
O -0.684 2.560 0.050
O -1.178 1.721 -2.069
C -2.178 2.399 -2.636
F -1.865 2.664 -3.888
F -3.333 1.723 -2.628
F -2.430 3.567 -2.009
H 0.644 -2.246 -0.951
H -0.541 -2.573 0.320
H 1.067 -3.294 0.403
H 1.217 -0.622 3.001
H 1.409 -2.353 2.709
H -0.200 -1.620 2.652
H 3.089 -1.891 0.920
H 2.692 -0.834 -0.443
H 2.922 -0.149 1.168
H 0.647 0.953 1.119
H -1.009 -0.606 -0.925
H -2.370 1.487 -0.409
H -1.214 3.353 -0.052

SMILES: CC(C)(C)/C=C/[C@@H](O)OC(F)(F)F


34
C13H20O
C 0.474 0.967 -4.023
C 1.115 0.485 -2.747
O 2.295 0.219 -2.688
C 0.201 0.376 -1.544
C 0.760 -0.509 -0.428
C 0.909 -1.926 -0.917
C 0.130 -2.933 -0.516
C -0.990 -2.782 0.471
C -1.341 -1.317 0.706
C -0.078 -0.475 0.860
C -0.393 0.926 1.338
C 0.773 1.888 1.666
C -0.051 2.409 2.863
C -0.886 1.112 2.793
H -0.168 0.176 -4.414
H 1.237 1.210 -4.756
H -0.159 1.833 -3.834
H -0.780 0.027 -1.877
H 0.058 1.403 -1.192
H 1.758 -0.126 -0.201
H 1.697 -2.112 -1.637
H 0.316 -3.927 -0.907
H -1.865 -3.335 0.122
H -0.698 -3.248 1.416
H -1.930 -0.938 -0.135
H -1.965 -1.218 1.596
H 0.537 -0.950 1.634
H -1.098 1.416 0.660
H 1.647 1.328 2.003
H 1.085 2.603 0.905
H 0.478 2.624 3.789
H -0.647 3.277 2.586
H -1.957 1.181 2.969
H -0.468 0.338 3.439

SMILES: CC(=O)C[C@@H]1C=CCC[C@@H]1C1CCC1